**Reaction energies, computed (gas phase, 298.15 K, ±3 kJ/mol)**

{"reaction": "CSC(CO)CC(F)(F)F = C=C(CC(F)(F)F)SC + O", "type": "loss of water", "heat_of_reaction_kj_per_mol": 39.0, "delta_g_kj_per_mol": -9.0}
{"reaction": "CSC(CO)CC(F)(F)F + C = CCC(F)(F)F + CSCCO", "type": "exchange of groups with methane", "heat_of_reaction_kj_per_mol": 4.4, "delta_g_kj_per_mol": -6.8}
{"reaction": "CSC(CO)CC(F)(F)F = CSC(C=O)CC(F)(F)F + [H][H]", "type": "loss of hydrogen from the alcohol", "heat_of_reaction_kj_per_mol": 71.1, "delta_g_kj_per_mol": 34.1}
{"reaction": "CSC(CO)CC(F)(F)F + OO = CS(=O)C(CO)CC(F)(F)F + O", "type": "oxidation of the sulfur atom with hydrogen peroxide", "heat_of_reaction_kj_per_mol": -223.9, "delta_g_kj_per_mol": -215.8}
{"reaction": "CSC(CO)CC1CCC1 + C = CC1CCC1 + CSC(C)CO", "type": "exchange of groups with methane", "heat_of_reaction_kj_per_mol": 12.1, "delta_g_kj_per_mol": 3.2}
{"reaction": "CSC(CO)CC1CCC1 = CSC(C=O)CC1CCC1 + [H][H]", "type": "loss of hydrogen from the alcohol", "heat_of_reaction_kj_per_mol": 71.0, "delta_g_kj_per_mol": 32.9}
{"reaction": "CSC(CO)CC1CCC1 + ClCl = CSC(CC1CCC1)C(O)Cl + Cl", "type": "chlorination of a saturated carbon", "heat_of_reaction_kj_per_mol": -143.1, "delta_g_kj_per_mol": -137.9}
{"reaction": "CSC(CO)CC1CCC1 + ClCl = CSC(CO)C(Cl)C1CCC1 + Cl", "type": "chlorination of a saturated carbon", "heat_of_reaction_kj_per_mol": -126.0, "delta_g_kj_per_mol": -124.5}
{"reaction": "CSC(CO)CCCl + C = CCO + CSCCCCl", "type": "exchange of groups with methane", "heat_of_reaction_kj_per_mol": 25.0, "delta_g_kj_per_mol": 14.3}
{"reaction": "CSC(CO)CCCl + C = CCCl + CSC(C)CO", "type": "exchange of groups with methane", "heat_of_reaction_kj_per_mol": 12.9, "delta_g_kj_per_mol": 3.5}
{"reaction": "CSC(CO)CCCl + ClCl = OCC(CCCl)SCCl + Cl", "type": "chlorination of a saturated carbon", "heat_of_reaction_kj_per_mol": -108.6, "delta_g_kj_per_mol": -105.7}
{"reaction": "CSC(CO)CCCl = C=CC(CO)SC + Cl", "type": "loss of hydrogen chloride", "heat_of_reaction_kj_per_mol": 65.8, "delta_g_kj_per_mol": 19.1}